Calculated conformers (isolated molecules, atoms numbered as in the SMILES, hydrogens last, from a machine-learned potential, ±0.1 kcal/mol)

**NC(=O)CO[SiH2]Oc1ccccc1**

conformer  shape                                                                                         ΔE (kcal/mol)
1          H14-N1-C2-O3 -175°; N1-C2-C4-O5 -4°; C2-C4-O5-Si6 -111°; C4-O5-Si6-O7 77°; O5-Si6-O7-C8 50°   0.00
2          H14-N1-C2-O3 179°; N1-C2-C4-O5 -1°; C2-C4-O5-Si6 173°; C4-O5-Si6-O7 56°; O5-Si6-O7-C8 67°     0.14
3          H14-N1-C2-O3 -4°; N1-C2-C4-O5 -4°; C2-C4-O5-Si6 174°; C4-O5-Si6-O7 -87°; O5-Si6-O7-C8 60°     0.71
4          H14-N1-C2-O3 -176°; N1-C2-C4-O5 -1°; C2-C4-O5-Si6 174°; C4-O5-Si6-O7 -177°; O5-Si6-O7-C8 73°  1.51
5          H14-N1-C2-O3 0°; N1-C2-C4-O5 3°; C2-C4-O5-Si6 179°; C4-O5-Si6-O7 62°; O5-Si6-O7-C8 -171°      1.52

**NC(=O)CO[SiH2]c1ccccc1**

conformer  shape                                                                                           ΔE (kcal/mol)
1          H13-N1-C2-O3 -1°; N1-C2-C4-O5 0°; C2-C4-O5-Si6 178°; C4-O5-Si6-C7 -56°; O5-Si6-C7-C8 -56°       0.00
2          H13-N1-C2-O3 179°; N1-C2-C4-O5 0°; C2-C4-O5-Si6 -177°; C4-O5-Si6-C7 57°; O5-Si6-C7-C8 -127°     0.00
3          H13-N1-C2-O3 0°; N1-C2-C4-O5 0°; C2-C4-O5-Si6 179°; C4-O5-Si6-C7 179°; O5-Si6-C7-C8 -98°        0.61
4          H13-N1-C2-O3 -178°; N1-C2-C4-O5 -1°; C2-C4-O5-Si6 174°; C4-O5-Si6-C7 -173°; O5-Si6-C7-C8 -119°  0.62